Torsional profiles of N=CCC(F)(F)F (computed, isolated molecules, the rest relaxed at each angle, atoms numbered as in the SMILES, hydrogens last, ±0.4 kJ/mol)

{"n1_c2_c3_c4_angle_degrees": -120, "relative_energy_kj_per_mol": 0}
{"n1_c2_c3_c4_angle_degrees": -60, "relative_energy_kj_per_mol": 12}
{"n1_c2_c3_c4_angle_degrees": 0, "relative_energy_kj_per_mol": 9}
{"n1_c2_c3_c4_angle_degrees": 60, "relative_energy_kj_per_mol": 12}
{"n1_c2_c3_c4_angle_degrees": 120, "relative_energy_kj_per_mol": 0}
{"n1_c2_c3_c4_angle_degrees": 180, "relative_energy_kj_per_mol": 4}